A relaxed molecule, computed positions (Å). Atoms in no particular order

atom  x (Å)   y (Å)   z (Å)
C1    -0.485  1.502   1.786
H2    2.054   0.262   -0.766
H3    -0.355  -1.737  1.273
H4    -3.036  0.159   -0.427
H5    0.225   -1.187  -3.602
H6    1.394   2.288   2.564
H7    -1.591  0.005   -2.434
C8    -0.234  -1.620  0.204
C9    0.969   -2.133  -1.821
C10   -1.114  -0.797  -0.502
H11   0.912   2.960   0.990
H12   -1.068  2.244   2.349
C13   -0.927  -0.644  -1.879
H14   -1.258  2.128   -0.384
H15   -2.480  -0.508  1.130
O16   1.634   1.059   -0.412
C17   1.778   1.018   0.928
H18   1.767   -2.654  -2.330
C19   0.937   2.062   1.604
B20   -1.316  1.296   0.471
C21   0.798   -2.285  -0.449
H22   1.471   -2.913  0.116
H23   -0.449  0.610   2.413
O24   2.446   0.187   1.488
C25   -2.174  0.008   0.221
C26   0.100   -1.311  -2.535

Bonds of each atom but hydrogen, with their lengths:
C1: H12 1.099, C19 1.539, B20 1.569, H23 1.091
C8: H3 1.082, C10 1.396, C21 1.391
C9: H18 1.080, C21 1.391, C26 1.393
C10: C8 1.396, C13 1.398, C25 1.515
C13: H7 1.082, C10 1.398, C26 1.389
O16: H2 0.968, C17 1.348
C17: O16 1.348, C19 1.501, O24 1.204
C19: C1 1.539, H6 1.087, H11 1.088, C17 1.501
B20: C1 1.569, H14 1.194, C25 1.568
C21: C8 1.391, C9 1.391, H22 1.080
O24: C17 1.204
C25: H4 1.089, C10 1.515, H15 1.089, B20 1.568
C26: H5 1.081, C9 1.393, C13 1.389

Double bond: C17=O24
Aromatic bonds: C8:C10, C8:C21, C9:C21, C9:C26, C10:C13, C13:C26

SMILES: O=C(O)CCBCc1ccccc1

Atoms in the order of the SMILES: O24, C17, O16, C19, C1, B20, C25, C10, C13, C26, C9, C21, C8